# Electron affinities of radicals (calculated, gas phase, 298.15 K, ±0.5 kcal/mol)

radical	anion	electron affinity (kcal/mol)
N#C[CH]CC(=O)C(=O)O	N#C[CH-]CC(=O)C(=O)O	49.3
N#CC[CH]C(=O)C(=O)O	N#CC[CH-]C(=O)C(=O)O	78.1
NC[CH]C(=O)C(=O)O	NC[CH-]C(=O)C(=O)O	66.5
[O]C(=O)C(=O)CB(O)O	O=C([O-])C(=O)CB(O)O	106.6
O=C(O)C(=O)[CH]B(O)O	O=C(O)C(=O)[CH-]B(O)O	78.7
[O]B(O)CC(=O)C(=O)O	O=C(O)C(=O)CB([O-])O	86.1
O=C(O)C(=O)[CH]C1CC1	O=C(O)C(=O)[CH-]C1CC1	60.3
[C]#CCC(=O)C=CCN	[C-]#CCC(=O)C=CCN	77.1
C#C[CH]C(=O)C=CCN	C#C[CH-]C(=O)C=CCN	54.3